**Calculated heats of reaction (isolated molecules, 298.15 K, ±3 kJ/mol)**

reaction                                                                                     heat of reaction (kJ/mol)  ΔG (kJ/mol)  log10 K
O=C(O)C1CC(Cc2ccccc2)CCC1=O + hydroxylamine (NO) → O=C(O)C1CC(Cc2ccccc2)CCC1=NO + water (O)  -43                        -37          6.5
O=C(O)C1CC(Cc2ccccc2)CCC1=O + methane (C) → CC1CCC(=O)C(C(=O)O)C1 + toluene (Cc1ccccc1)      14                         0            0.0
O=C(O)C1CC(Cc2ccccc2)CCC1=O + hydrogen cyanide (C#N) → N#CC1(O)CCC(Cc2ccccc2)CC1C(=O)O       -47                        1            -0.1
O=C(O)C1CC(Cc2ccccc2)CCC1=O + water (O) → O=C(O)C1CC(Cc2ccccc2)CCC1(O)O                      -39                        12           -2.1
O=C(O)C1CC(Cc2ccccc2)CCC1=O + hydrogen ([H][H]) → O=C(O)C1CC(Cc2ccccc2)CCC1O                 -71                        -34          5.9
O=C(O)C1CC(Cc2ccccc2)CCC1=O + methanol (CO) → COC1(O)CCC(Cc2ccccc2)CC1C(=O)O                 -59                        -3           0.4
O=C(O)C1CC(Cc2ccccc2)CCC1=O + methanol (CO) → COC(=O)C1CC(Cc2ccccc2)CCC1=O + water (O)       -20                        -17          3.0
O=C(O)C1CC(Cc2ccccc2)CCC1=O + methylamine (CN) → CNC(=O)C1CC(Cc2ccccc2)CCC1=O + water (O)    -38                        -37          6.5
O=C(O)C1CC(O)CCC1=O + water (O) → O=C(O)C1CC(O)CCC1(O)O                                      -39                        10           -1.7
O=C(O)C1CC(O)CCC1=O + chlorine (ClCl) → O=C(O)C1C(=O)CCC(O)C1Cl + hydrogen chloride (Cl)     -120                       -119         20.8
O=C(O)C1CC(O)CCC1=O + methanol (CO) → COC1(O)CCC(O)CC1C(=O)O                                 -53                        1            -0.2
O=C(O)C1CC(O)CCC1=O + chlorine (ClCl) → O=C(O)C1CC(O)CC(Cl)C1=O + hydrogen chloride (Cl)     -110                       -107         18.8
O=C(O)C1CC(O)CCC1=O + methylamine (CN) → CNC(=O)C1CC(O)CCC1=O + water (O)                    -37                        -35          6.1
O=C(O)C1CC(O)CCC1=O → O=C(O)C1C=CCCC1=O + water (O)                                          49                         0            -0.1
O=C(O)C1CC(O)CCC1=O → O=C(O)C1CC=CCC1=O + water (O)                                          47                         -2           0.3
O=C(O)C1CC(O)CCC1=O + methane (C) → CC1CC(O)CCC1=O + formic acid (O=CO)                      33                         23           -4.0